Tautomeric equilibria (computed, gas phase, 298.15 K, ±0.02 eV):

| tautomer A | tautomer B | ΔH (A to B) (eV) | ΔG (A to B) (eV) | B at equilibrium (%) |
| --- | --- | --- | --- | --- |
| C=C(O)OC(Br)CO | CC(=O)OC(Br)CO | -1.127 | -1.154 | >99 |
| C=C1CC=C2C=CC(=O)CC2=N1 | Cc1ccc2ccc(O)cc2n1 | -1.712 | -1.713 | >99 |
| C=C1C=CC2=CCC(=O)C=C2N1 | Cc1ccc2ccc(O)cc2n1 | -1.285 | -1.281 | >99 |
| C=c1ccc2c(n1)CC(O)=CC=2 | Cc1ccc2ccc(O)cc2n1 | -1.632 | -1.639 | >99 |
| C=C1CC=c2ccc(O)cc2=N1 | Cc1ccc2ccc(O)cc2n1 | -1.786 | -1.802 | >99 |